Acidities (calculated, gas phase, 298.15 K, from a machine-learned potential, ±0.5 kcal/mol)

COC(=O)C1=CCCS1(=O)=O:

{"ion_formed": "COC(=O)C1=CC[CH-]S1(=O)=O", "atom": "C", "deprotonation_enthalpy_kcal_per_mol": 368.1}

COCC1=CCCS1(=O)=O:

{"ion_formed": "COCC1=CC[CH-]S1(=O)=O", "atom": "C", "deprotonation_enthalpy_kcal_per_mol": 370.2}

COc1ccc(C2=CCCS2(=O)=O)cc1:

{"ion_formed": "COc1ccc(C2=CC[CH-]S2(=O)=O)cc1", "atom": "C", "deprotonation_enthalpy_kcal_per_mol": 369.1}

CP(C)C1=CCCS1(=O)=O:

{"ion_formed": "CP(C)C1=CC[CH-]S1(=O)=O", "atom": "C", "deprotonation_enthalpy_kcal_per_mol": 367.9}

CS(=O)(=O)C1=CCCS1(=O)=O:

{"ion_formed": "[CH2-]S(=O)(=O)C1=CCCS1(=O)=O", "atom": "C", "deprotonation_enthalpy_kcal_per_mol": 355.4}
{"ion_formed": "CS(=O)(=O)C1=CC[CH-]S1(=O)=O", "atom": "C", "deprotonation_enthalpy_kcal_per_mol": 355.7}

C[Si](C)(C)C1=CCCS1(=O)=O:

{"ion_formed": "C[Si](C)(C)C1=CC[CH-]S1(=O)=O", "atom": "C", "deprotonation_enthalpy_kcal_per_mol": 370.4}

Cc1ccc(C2=CCCS2(=O)=O)cc1:

{"ion_formed": "Cc1ccc(C2=CC[CH-]S2(=O)=O)cc1", "atom": "C", "deprotonation_enthalpy_kcal_per_mol": 368.8}

N#CCC1=CCCS1(=O)=O:

{"ion_formed": "N#C[CH-]C1=CCCS1(=O)=O", "atom": "C", "deprotonation_enthalpy_kcal_per_mol": 341.6}
{"ion_formed": "N#CCC1=CC[CH-]S1(=O)=O", "atom": "C", "deprotonation_enthalpy_kcal_per_mol": 362.5}

N#Cc1ccc(C2=CCCS2(=O)=O)cc1:

{"ion_formed": "N#Cc1ccc(C2=CC[CH-]S2(=O)=O)cc1", "atom": "C", "deprotonation_enthalpy_kcal_per_mol": 360.5}

NC(=O)C1=CCCS1(=O)=O:

{"ion_formed": "[NH-]C(=O)C1=CCCS1(=O)=O", "atom": "N", "deprotonation_enthalpy_kcal_per_mol": 351.2}
{"ion_formed": "NC(=O)C1=CC[CH-]S1(=O)=O", "atom": "C", "deprotonation_enthalpy_kcal_per_mol": 362.4}

Nc1ccc(C2=CCCS2(=O)=O)cc1:

{"ion_formed": "[NH-]c1ccc(C2=CCCS2(=O)=O)cc1", "atom": "N", "deprotonation_enthalpy_kcal_per_mol": 353.6}
{"ion_formed": "Nc1ccc(C2=CC[CH-]S2(=O)=O)cc1", "atom": "C", "deprotonation_enthalpy_kcal_per_mol": 370.3}

O=S1(=O)C=CCC1:

{"ion_formed": "O=S1(=O)C=CC[CH-]1", "atom": "C", "deprotonation_enthalpy_kcal_per_mol": 371.2}